Reaction enthalpies from bond strengths, calculated (isolated molecules, 298.15 K, bond dissociation enthalpies in kcal/mol, ±0.4 kcal/mol)

C=CCC(=O)NCF + methane, C -> C=CCC(C)=O + NCF
Broken: C-N in C=CCC(=O)NCF 96.2, C-H in methane, C 104.7
Formed: C-C in C=CCC(C)=O 84.2, N-H in NCF 104.0
ΔH = 200.9 - 188.2 = 12.7 kcal/mol

methylphosphine, CP + hydrogen bromide, Br -> CPBr + hydrogen, [H][H]
Broken: P-H in methylphosphine, CP 81.1, Br-H in hydrogen bromide, Br 87.2
Formed: P-Br in CPBr 68.4, H-H in hydrogen, [H][H] 104.1
ΔH = 168.3 - 172.5 = -4.2 kcal/mol